# Bond strengths (computed, gas phase, 298.15 K, some bonds left out, machine-learned potential, ±0.02 eV)

## Nc1ccc(Br)o1

bond: radicals formed, bond dissociation enthalpy (eV)
- C-N: amino radical ([NH2]) + Brc1cc[c]o1, 4.834
- C-Br: Nc1cc[c]o1 + bromine atom ([Br]), 3.752
- N-H: [NH]c1ccc(Br)o1 + hydrogen atom ([H]), 3.372
- C-H: Nc1[c]cc(Br)o1 + hydrogen atom ([H]), 5.227
- C-H: Nc1c[c]c(Br)o1 + hydrogen atom ([H]), 5.233

## Nc1ccc(ON=O)o1

- C-N: amino radical ([NH2]) + O=NOc1cc[c]o1, 4.814
- C-O: Nc1cc[c]o1 + [O]N=O, 3.485
- N-O: Nc1ccc([O])o1 + [N]=O, -0.329
- C-H: Nc1[c]cc(ON=O)o1 + hydrogen atom ([H]), 5.231
- C-H: Nc1c[c]c(ON=O)o1 + hydrogen atom ([H]), 5.231

## Nc1ccc(P(=O)(O)O)o1

- C-N: amino radical ([NH2]) + O=P(O)(O)c1cc[c]o1, 4.888
- C-P: Nc1cc[c]o1 + O=[P](O)O, 4.820
- O-P: Nc1ccc([P](=O)O)o1 + hydroxyl radical ([OH]), 5.231
- N-H: [NH]c1ccc(P(=O)(O)O)o1 + hydrogen atom ([H]), 3.523
- C-H: Nc1[c]cc(P(=O)(O)O)o1 + hydrogen atom ([H]), 5.248
- C-H: Nc1c[c]c(P(=O)(O)O)o1 + hydrogen atom ([H]), 5.230
- O-H: Nc1ccc(P([O])(=O)O)o1 + hydrogen atom ([H]), 4.397

## O=C(O)Cc1ccc(F)o1

- C-O: O=[C]Cc1ccc(F)o1 + hydroxyl radical ([OH]), 4.731
- C-C: O=[C]O + [CH2]c1ccc(F)o1, 3.261
- C-C: [CH2]C(=O)O + Fc1cc[c]o1, 4.668
- C-F: O=C(O)Cc1cc[c]o1 + fluorine atom ([F]), 5.667
- O-H: [O]C(=O)Cc1ccc(F)o1 + hydrogen atom ([H]), 4.754
- C-H: O=C(O)[CH]c1ccc(F)o1 + hydrogen atom ([H]), 3.396
- C-H: O=C(O)Cc1[c]cc(F)o1 + hydrogen atom ([H]), 5.204
- C-H: O=C(O)Cc1c[c]c(F)o1 + hydrogen atom ([H]), 5.292

## O=C(O)c1ccc(-c2ccccc2)o1

- C-O: O=[C]c1ccc(-c2ccccc2)o1 + hydroxyl radical ([OH]), 4.702
- C-C: O=[C]O + [c]1ccc(-c2ccccc2)o1, 4.924
- C-C: O=C(O)c1cc[c]o1 + phenyl radical ([c]1ccccc1), 5.561
- O-H: [O]C(=O)c1ccc(-c2ccccc2)o1 + hydrogen atom ([H]), 4.784
- C-H: O=C(O)c1[c]cc(-c2ccccc2)o1 + hydrogen atom ([H]), 5.236
- C-H: O=C(O)c1c[c]c(-c2ccccc2)o1 + hydrogen atom ([H]), 5.199
- C-H: O=C(O)c1ccc(-c2[c]cccc2)o1 + hydrogen atom ([H]), 4.895
- C-H: O=C(O)c1ccc(-c2c[c]ccc2)o1 + hydrogen atom ([H]), 4.896
- C-H: O=C(O)c1ccc(-c2cc[c]cc2)o1 + hydrogen atom ([H]), 4.904

## O=C(O)c1ccc(Br)o1

- C-O: O=[C]c1ccc(Br)o1 + hydroxyl radical ([OH]), 4.704
- C-C: O=[C]O + Brc1cc[c]o1, 4.905
- C-Br: O=C(O)c1cc[c]o1 + bromine atom ([Br]), 3.715
- O-H: [O]C(=O)c1ccc(Br)o1 + hydrogen atom ([H]), 4.809
- C-H: O=C(O)c1[c]cc(Br)o1 + hydrogen atom ([H]), 5.242
- C-H: O=C(O)c1c[c]c(Br)o1 + hydrogen atom ([H]), 5.270

## O=C(O)c1ccc(Cl)o1

- C-O: O=[C]c1ccc(Cl)o1 + hydroxyl radical ([OH]), 4.705
- C-C: O=[C]O + Clc1cc[c]o1, 4.910
- C-Cl: O=C(O)c1cc[c]o1 + chlorine atom ([Cl]), 4.374
- O-H: [O]C(=O)c1ccc(Cl)o1 + hydrogen atom ([H]), 4.808
- C-H: O=C(O)c1[c]cc(Cl)o1 + hydrogen atom ([H]), 5.245
- C-H: O=C(O)c1c[c]c(Cl)o1 + hydrogen atom ([H]), 5.275

## O=C(O)c1ccc(N[N+](=O)[O-])o1

- C-O: O=[C]c1ccc(N[N+](=O)[O-])o1 + hydroxyl radical ([OH]), 4.709
- C-C: O=[C]O + O=[N+]([O-])Nc1cc[c]o1, 4.821
- C-N: O=C(O)c1cc[c]o1 + [NH][N+](=O)[O-], 4.698
- O-H: [O]C(=O)c1ccc(N[N+](=O)[O-])o1 + hydrogen atom ([H]), 4.819
- C-H: O=C(O)c1[c]cc(N[N+](=O)[O-])o1 + hydrogen atom ([H]), 5.253
- C-H: O=C(O)c1c[c]c(N[N+](=O)[O-])o1 + hydrogen atom ([H]), 5.286
- N-H: O=C(O)c1ccc([N][N+](=O)[O-])o1 + hydrogen atom ([H]), 3.620
- N-N: [NH]c1ccc(C(=O)O)o1 + O=[N+][O-], 0.924